# Computed vibrations (isolated molecules, harmonic)

## CC#CC[C@@H](CC=O)C(C)(C)C, C11H18O

Frequencies (harmonic, cm-1): 10, 34, 57, 75, 94, 150, 178, 193, 224, 246, 260, 272, 304, 307, 344, 362, 376, 395, 410, 436, 475, 606, 643, 720, 753, 794, 882, 896, 946, 954, 961, 962, 989, 1040, 1055, 1057, 1059, 1081, 1125, 1173, 1210, 1224, 1246, 1266, 1303, 1322, 1333, 1389, 1402, 1403, 1405, 1420, 1422, 1432, 1452, 1486, 1489, 1492, 1494, 1494, 1502, 1513, 1519, 1529, 1778, 2312, 2920, 3023, 3025, 3028, 3033, 3034, 3045, 3062, 3063, 3097, 3098, 3100, 3104, 3105, 3110, 3117, 3121, 3130
Zero-point energy: 693.6 kJ/mol
Entropy at 298.15 K (vibrations below 60 cm^-1 counted as 60): 504.4 J/(mol K)
Rotational constants (GHz): 0.915, 0.723, 0.496

## CC#CC[C@@H](CC=O)[C@H]1CO1, C9H12O2

Frequencies (harmonic, cm-1): 4, 36, 68, 71, 98, 149, 163, 181, 229, 255, 298, 346, 378, 412, 475, 585, 677, 720, 760, 839, 875, 888, 928, 957, 982, 1056, 1057, 1059, 1095, 1123, 1154, 1161, 1181, 1189, 1220, 1258, 1278, 1287, 1332, 1366, 1404, 1421, 1422, 1450, 1467, 1490, 1493, 1494, 1535, 1778, 2314, 2930, 3023, 3048, 3049, 3059, 3070, 3104, 3111, 3122, 3123, 3132, 3206
Zero-point energy: 499.0 kJ/mol
Entropy at 298.15 K (vibrations below 60 cm^-1 counted as 60): 468.9 J/(mol K)
Rotational constants (GHz): 1.077, 0.795, 0.535